## Bond lengths and angles, calculated (isolated molecules, atoms numbered as in the SMILES, hydrogens last)

### C#Cc1c2c(c3cnccc3c1F)[C@H](N)C[C@H]2CCO

bond	length (Å)
C1#C2	1.207
C2-C3	1.426
C3:C4	1.421
C4:C5	1.371
C5:C6	1.420
C6:C7	1.421
C7:N8	1.315
N8:C9	1.359
C9:C10	1.369
C10:C11	1.412
C11:C12	1.412
C12-F13	1.337
C5-C14	1.514
C14-N15	1.458
C14-C16	1.546
C16-C17	1.539
C17-C18	1.532
C18-C19	1.512
C19-O20	1.420
C12:C3	1.374
C17-C4	1.506
C11:C6	1.416

angle	value (degrees)
C1-C2-C3	178.4
C2-C3-C4	121.3
C2-C3-C12	121.4
C4-C3-C12	117.3
C3-C4-C5	121.9
C3-C4-C17	125.8
C5-C4-C17	112.2
C4-C5-C6	120.4
C4-C5-C14	110.5
C6-C5-C14	129.0
C5-C6-C7	124.3
C5-C6-C11	118.7
C7-C6-C11	117.1
C6-C7-N8	124.1

### C#Cc1c2c(c3cnccc3c1F)[C@H](N)C[C@@H]2CCO

bond	length (Å)
C1#C2	1.207
C2-C3	1.426
C3:C4	1.425
C4:C5	1.369
C5:C6	1.416
C6:C7	1.417
C7:N8	1.314
N8:C9	1.359
C9:C10	1.371
C10:C11	1.411
C11:C12	1.413
C12-F13	1.336
C5-C14	1.505
C14-N15	1.475
C14-C16	1.543
C16-C17	1.552
C17-C18	1.538
C18-C19	1.522
C19-O20	1.412
C12:C3	1.375
C17-C4	1.507
C11:C6	1.413

angle	value (degrees)
C1-C2-C3	179.2
C2-C3-C4	122.0
C2-C3-C12	120.4
C4-C3-C12	117.6
C3-C4-C5	120.9
C3-C4-C17	126.7
C5-C4-C17	112.4
C4-C5-C6	121.1
C4-C5-C14	111.7
C6-C5-C14	127.2
C5-C6-C7	124.0
C5-C6-C11	119.0
C7-C6-C11	117.1
C6-C7-N8	124.4